# Reaction enthalpies from bond strengths (calculated, gas phase, 298.15 K, bond dissociation enthalpies in kJ/mol, from a machine-learned potential, ±2 kJ/mol)

CC(=O)Oc1ccc(C=O)nn1 + ClCl → Cl + CC(=O)Oc1cc(Cl)c(C=O)nn1
Broken: H-C in CC(=O)Oc1ccc(C=O)nn1 477.7, Cl-Cl in ClCl 242.0
Formed: H-Cl in Cl 431.1, C-Cl in CC(=O)Oc1cc(Cl)c(C=O)nn1 387.2
ΔH = 719.7 - 818.3 = -98.6 kJ/mol